# Conformers of CC#CCNC(=O)CO (calculated, gas phase, atoms numbered as in the SMILES, hydrogens last, machine-learned potential, ±0.004 eV)

conformer	shape	ΔE (eV)
1	C3-C4-N5-C6 172°; C4-N5-C6-O7 0°; N5-C6-C8-O9 177°; C6-C8-O9-H18 3°; hydrogen bond O9-H···O7 1.99 Å	0.000
2	C3-C4-N5-C6 -170°; C4-N5-C6-O7 2°; N5-C6-C8-O9 -10°; C6-C8-O9-H18 -85°	0.037
3	C3-C4-N5-C6 -165°; C4-N5-C6-O7 0°; N5-C6-C8-O9 4°; C6-C8-O9-H18 -176°	0.038
4	C3-C4-N5-C6 -132°; C4-N5-C6-O7 -5°; N5-C6-C8-O9 7°; C6-C8-O9-H18 90°	0.046
5	C3-C4-N5-C6 -78°; C4-N5-C6-O7 168°; N5-C6-C8-O9 -179°; C6-C8-O9-H18 1°; hydrogen bond O9-H···O7 1.97 Å	0.079